Tautomeric equilibria, computed (gas phase, 298.15 K, machine-learned potential, ±0.6 kcal/mol):

tautomer A	tautomer B	ΔH (A to B) (kcal/mol)	ΔG (A to B) (kcal/mol)
COCC(=O)c1cccc(C(=O)O)c1	COC=C(O)c1cccc(C(=O)O)c1	5.6	5.2